# Electron affinities of radicals (calculated, isolated molecules, 298.15 K, from a machine-learned potential, ±0.5 kcal/mol)

radical                    anion                       electron affinity (kcal/mol)
C[Si](C)(C)[C](O)C(=O)CO   C[Si](C)(C)[C-](O)C(=O)CO   49.3
C[Si](C)(C)C([O])C(=O)CO   C[Si](C)(C)C([O-])C(=O)CO   59.1
C[Si](C)(C)C(O)C(=O)[CH]O  C[Si](C)(C)C(O)C(=O)[CH-]O  42.2
C[Si](C)(C)C(O)C(=O)C[O]   C[Si](C)(C)C(O)C(=O)C[O-]   70.2